# Acidities (computed, isolated molecules, 298.15 K, machine-learned potential, ±2 kJ/mol)

## O=[N+]([O-])c1cc(F)nc(CO)c1

ion formed                      atom  deprotonation enthalpy (kJ/mol)
O=[N+]([O-])c1cc(F)nc(C[O-])c1  O     1487.0

## N#CCC(=O)OO[N+](=O)[O-]

ion formed                   atom  deprotonation enthalpy (kJ/mol)
N#C[CH-]C(=O)OO[N+](=O)[O-]  C     1349.5

## C#Cc1nc[nH]n1

ion formed        atom  deprotonation enthalpy (kJ/mol)
C#Cc1nc[n-]n1     N     1405.3
[C-]#Cc1nc[nH]n1  C     1553.5

## CC(=O)NCC=NCC(C)(C)C

ion formed                 atom  deprotonation enthalpy (kJ/mol)
CC(=O)[N-]CC=NCC(C)(C)C    N     1493.5
[CH2-]C(=O)NCC=NCC(C)(C)C  C     1565.5

## COCC=CC(=O)CC(C)C

ion formed             atom  deprotonation enthalpy (kJ/mol)
COCC=CC(=O)[CH-]C(C)C  C     1499.0

## CC(=O)Oc1cccnc1C=O

ion formed               atom  deprotonation enthalpy (kJ/mol)
[CH2-]C(=O)Oc1cccnc1C=O  C     1493.1

## O=C(CCO)Nc1cccc(Cl)c1

ion formed                 atom  deprotonation enthalpy (kJ/mol)
O=C(CCO)[N-]c1cccc(Cl)c1   N     1405.3
O=C([CH-]CO)Nc1cccc(Cl)c1  C     1489.2

## OCCOc1ncn[nH]1

ion formed      atom  deprotonation enthalpy (kJ/mol)
OCCOc1ncn[n-]1  N     1409.1

## C#Cc1ccc(Cc2ccccc2)s1

ion formed                atom  deprotonation enthalpy (kJ/mol)
[C-]#Cc1ccc(Cc2ccccc2)s1  C     1537.8

## CC(=O)NCN(C)C(=O)CC(F)(F)F

ion formed                       atom  deprotonation enthalpy (kJ/mol)
CC(=O)[N-]CN(C)C(=O)CC(F)(F)F    N     1440.4
CC(=O)NCN(C)C(=O)[CH-]C(F)(F)F   C     1455.9
[CH2-]C(=O)NCN(C)C(=O)CC(F)(F)F  C     1518.3